# Computed enthalpies of homolysis (gas phase, 298.15 K, ±1.8 kJ/mol)

## CSCC(N)CO

bond	radicals formed	enthalpy of homolysis (kJ/mol)
O-H	CSCC(N)C[O] + [H]	446
N-H	CSCC([NH])CO + [H]	421
C-O	[CH2]C(N)CSC + [OH]	402
C-H	[CH2]SCC(N)CO + [H]	392
C-H	CSCC(N)[CH]O + [H]	391
C-H	CS[CH]C(N)CO + [H]	390
C-H	CSC[C](N)CO + [H]	378
C-N	CSC[CH]CO + [NH2]	362
C-C	CSC[CH]N + [CH2]O	335
C-C	[CH2]SC + N[CH]CO	323
C-S	C[S] + [CH2]C(N)CO	308
C-S	[CH3] + NC(CO)C[S]	306

## CSCC(N)O

bond	radicals formed	enthalpy of homolysis (kJ/mol)
O-H	CSCC(N)[O] + [H]	446
N-H	CSCC([NH])O + [H]	429
C-H	CS[CH]C(N)O + [H]	396
C-H	[CH2]SCC(N)O + [H]	392
C-O	CSC[CH]N + [OH]	390
C-H	CSC[C](N)O + [H]	387
C-N	CSC[CH]O + [NH2]	365
C-C	[CH2]SC + N[CH]O	338
C-S	C[S] + [CH2]C(N)O	316
C-S	[CH3] + NC(O)C[S]	308

## C[Si](C)(C)CCN

bond	radicals formed	enthalpy of homolysis (kJ/mol)
C-H	[CH2][Si](C)(C)CCN + [H]	424
N-H	C[Si](C)(C)CC[NH] + [H]	417
C-H	C[Si](C)(C)[CH]CN + [H]	407
C-Si	[CH3] + C[Si](C)CCN	387
C-H	C[Si](C)(C)C[CH]N + [H]	380
C-Si	C[Si](C)C + [CH2]CN	378
C-N	[CH2]C[Si](C)(C)C + [NH2]	348
C-C	[CH2][Si](C)(C)C + [CH2]N	333

## N#CC(N)CBr

bond	radicals formed	enthalpy of homolysis (kJ/mol)
C-C	[C]#N + N[CH]CBr	436
N-H	N#CC([NH])CBr + [H]	434
C-H	N#CC(N)[CH]Br + [H]	423
C-H	N#C[C](N)CBr + [H]	338
C-N	N#C[CH]CBr + [NH2]	326
C-C	N#C[CH]N + [CH2]Br	304
C-Br	[CH2]C(N)C#N + [Br]	297

## N#CC(N)CC1CC1

bond	radicals formed	enthalpy of homolysis (kJ/mol)
C-C	[C]#N + N[CH]CC1CC1	472
C-H	N#CC(N)CC1[CH]C1 + [H]	456
C-H	N#CC(N)C[C]1CC1 + [H]	445
N-H	N#CC([NH])CC1CC1 + [H]	430
C-C	[CH2]C(N)C#N + [CH]1CC1	422
C-H	N#CC(N)[CH]C1CC1 + [H]	413
C-H	N#C[C](N)CC1CC1 + [H]	347
C-N	N#C[CH]CC1CC1 + [NH2]	328
C-C	N#C[CH]N + [CH2]C1CC1	302

## N#CC(N)CCO

bond	radicals formed	enthalpy of homolysis (kJ/mol)
C-C	[C]#N + N[CH]CCO	473
O-H	N#CC(N)CC[O] + [H]	444
N-H	N#CC([NH])CCO + [H]	432
C-H	N#CC(N)[CH]CO + [H]	427
C-O	[CH2]CC(N)C#N + [OH]	400
C-H	N#CC(N)C[CH]O + [H]	390
C-C	[CH2]C(N)C#N + [CH2]O	376
C-H	N#C[C](N)CCO + [H]	349
C-N	N#C[CH]CCO + [NH2]	332
C-C	N#C[CH]N + [CH2]CO	319

## N#CCC(N)C#N

bond	radicals formed	enthalpy of homolysis (kJ/mol)
C-C	[C]#N + [CH2]C(N)C#N	501
C-C	N#CC[CH]N + [C]#N	456
N-H	N#CCC([NH])C#N + [H]	435
C-H	N#C[CH]C(N)C#N + [H]	401
C-H	N#CC[C](N)C#N + [H]	347
C-N	N#C[CH]CC#N + [NH2]	333
C-C	[CH2]C#N + N#C[CH]N	272

## N#CCC(N)C1CO1

bond	radicals formed	enthalpy of homolysis (kJ/mol)
C-C	[C]#N + [CH2]C(N)C1CO1	510
C-H	N#CCC(N)C1[CH]O1 + [H]	436
C-H	N#CCC(N)[C]1CO1 + [H]	433
N-H	N#CCC([NH])C1CO1 + [H]	429
C-H	N#C[CH]C(N)C1CO1 + [H]	395
C-C	N#CC[CH]N + [CH]1CO1	377
C-H	N#CC[C](N)C1CO1 + [H]	376
C-N	N#CC[CH]C1CO1 + [NH2]	360
C-C	[CH2]C#N + N[CH]C1CO1	309